Calculated positions (bohr) and forces (hartree/bohr, ±0.00018), a distorted molecule. Atoms in the order of the SMILES, hydrogens last

# CC(=O)OOCc1ccc(C#N)cc1

Energy above the relaxed shape: 0.1557 hartree

atom x y z Fx Fy Fz
C1 6.257 0.281 0.036 -0.0368 -0.1221 -0.0202
C2 4.389 1.420 -1.601 -0.0899 0.0196 -0.0775
O3 3.631 0.851 -3.814 0.0455 0.0190 0.0920
O4 3.107 3.286 -0.176 0.0307 -0.0131 -0.0115
O5 1.152 4.620 -1.545 -0.0180 -0.0285 0.0259
C6 -1.116 4.095 0.217 -0.0288 0.0079 -0.2043
C7 -1.816 1.480 0.305 -0.0242 -0.0735 -0.0499
C8 -1.900 0.005 -2.099 -0.0107 -0.0348 0.0585
C9 -2.694 -2.639 -1.902 0.0179 0.1478 0.0844
C10 -3.401 -3.523 0.470 0.0126 -0.0095 -0.0454
C11 -4.120 -5.959 0.747 -0.0590 -0.1936 -0.0210
N12 -4.808 -8.174 0.619 0.0356 0.1138 0.0123
C13 -3.233 -2.286 2.610 0.0072 0.1063 0.0506
C14 -2.614 0.289 2.551 0.0218 -0.0285 -0.1046
H15 5.253 -1.371 1.443 0.0259 0.0446 -0.0464
H16 7.267 1.299 1.199 0.0397 0.0694 0.0611
H17 7.677 -0.588 -1.187 -0.0075 -0.0101 0.0019
H18 -2.456 5.297 -1.233 0.0195 -0.0258 0.0486
H19 -0.609 4.968 1.680 0.0267 0.0685 0.1281
H20 -1.144 0.735 -3.845 -0.0019 0.0027 0.0002
H21 -2.533 -3.667 -3.380 0.0023 -0.0743 -0.0962
H22 -3.723 -2.800 4.444 -0.0102 -0.0309 0.0211
H23 -2.353 1.539 3.887 0.0014 0.0453 0.0921